A distorted molecule: calculated positions (Å) and forces (kcal/mol/Å, ±0.2); atoms in the order of the SMILES, hydrogens last

**CC[C@@H](C=O)CCN**

Energy above the relaxed shape: 13.3 kcal/mol

C1: at (0.729, -2.196, 0.915); force (0.0, 0.6, 0.5)
C2: at (1.486, -0.977, 0.407); force (0.5, 0.7, 0.8)
C3: at (0.590, 0.256, 0.215); force (7.0, 1.2, -29.5)
C4: at (1.486, 1.460, 0.084); force (2.2, -0.4, 4.2)
O5: at (1.551, 2.184, -0.881); force (-0.1, -0.4, -0.3)
C6: at (-0.309, 0.152, -1.066); force (-115.4, -33.3, 188.1)
C7: at (-1.498, 1.163, -0.902); force (16.7, -1.2, -20.5)
N8: at (-2.340, 0.930, 0.274); force (8.0, -9.4, -2.5)
H9: at (1.409, -3.027, 1.093); force (0.1, -0.3, 0.0)
H10: at (0.221, -1.968, 1.853); force (0.3, -0.2, -0.1)
H11: at (-0.022, -2.530, 0.203); force (-0.3, 0.0, -0.3)
H12: at (2.278, -0.731, 1.118); force (0.8, -0.4, 0.7)
H13: at (1.980, -1.206, -0.540); force (0.0, -0.1, 0.3)
H14: at (0.018, 0.401, 1.139); force (-6.0, -1.0, -7.0)
H15: at (2.139, 1.646, 0.959); force (0.5, 1.0, 0.3)
H16: at (-0.815, -0.862, -0.966); force (17.6, 21.7, -14.7)
H17: at (0.178, 0.259, -1.888); force (71.0, 16.5, -119.4)
H18: at (-1.071, 2.162, -0.819); force (-1.7, 1.3, 0.2)
H19: at (-2.055, 1.129, -1.844); force (-3.0, 2.5, 0.4)
H20: at (-3.002, 1.684, 0.389); force (1.5, 0.6, -1.4)
H21: at (-2.885, 0.085, 0.147); force (0.4, 0.7, 0.5)